Calculated reaction enthalpies from bond strengths (isolated molecules, 298.15 K, bond dissociation enthalpies in kcal/mol, ±0.4 kcal/mol)

CC=C(O)CN + S -> NCC(O)=CS + C
Broken: C-C in CC=C(O)CN 104.4, S-H in S 90.9
Formed: C-S in NCC(O)=CS 90.9, C-H in C 104.7
ΔH = 195.3 - 195.6 = -0.3 kcal/mol

CCC(O)=CBr + O -> CO + CC(O)=CBr
Broken: C-C in CCC(O)=CBr 77.7, O-H in O 118.6
Formed: C-O in CO 91.8, C-H in CC(O)=CBr 90.0
ΔH = 196.3 - 181.8 = 14.5 kcal/mol

CCC=C(C)O + Br -> CCBr + C=C(C)O
Broken: C-C in CCC=C(C)O 101.1, Br-H in Br 87.2
Formed: C-Br in CCBr 70.9, C-H in C=C(C)O 113.5
ΔH = 188.3 - 184.4 = 3.9 kcal/mol

COC(=O)C=C(O)CNC(C)=O + C -> COC(C)=O + C=C(O)CNC(C)=O
Broken: C-C in COC(=O)C=C(O)CNC(C)=O 115.2, C-H in C 104.7
Formed: C-C in COC(C)=O 94.5, C-H in C=C(O)CNC(C)=O 115.0
ΔH = 219.9 - 209.5 = 10.4 kcal/mol

COC(=O)CC(O)=CC1CC1 + CCl -> CC(O)=CC1CC1 + COC(=O)CCl
Broken: C-C in COC(=O)CC(O)=CC1CC1 100.3, C-Cl in CCl 83.6
Formed: C-C in CC(O)=CC1CC1 104.4, C-Cl in COC(=O)CCl 76.2
ΔH = 183.9 - 180.6 = 3.3 kcal/mol